## Calculated bonds broken and formed (isolated molecules, 298.15 K, bond dissociation enthalpies in kJ/mol, ±2 kJ/mol)

c1csc(C[SiH2]C2CO2)c1 + ClCl (chlorine) → ClC1CO1 (chlorooxirane) + Cl[SiH2]Cc1cccs1: ΔH -223 kJ/mol
  broken: C-Si in c1csc(C[SiH2]C2CO2)c1 379, Cl-Cl in ClCl (chlorine) 242
  formed: C-Cl in ClC1CO1 (chlorooxirane) 373, Si-Cl in Cl[SiH2]Cc1cccs1 471